## Reaction enthalpies from bond strengths (computed, gas phase, 298.15 K, bond dissociation enthalpies in kJ/mol, ±2 kJ/mol)

COC(=O)CC(O)CON=O + S -> CS + O=NOCC(O)CC(=O)O
Broken: C-O in COC(=O)CC(O)CON=O 376.9, S-H in S 380.5
Formed: C-S in CS 311.1, O-H in O=NOCC(O)CC(=O)O 467.5
ΔH = 757.4 - 778.6 = -21.2 kJ/mol

COCC(O)CBr + OO -> OOCC(O)CBr + CO
Broken: O-C in COCC(O)CBr 354.4, O-O in OO 209.5
Formed: O-O in OOCC(O)CBr 182.1, C-O in CO 384.1
ΔH = 563.9 - 566.2 = -2.3 kJ/mol